Computed bond strengths (gas phase, 298.15 K, some bonds left out, ±0.4 kcal/mol)

N#CC1CCC(S)C1

| bond | radicals formed | bond dissociation enthalpy (kcal/mol) |
| --- | --- | --- |
| C-S | N#CC1C[CH]CC1 + [SH] | 71.5 |
| S-H | N#CC1CCC([S])C1 + [H] | 87.7 |
| C-H | N#C[C]1CCC(S)C1 + [H] | 88.6 |
| C-H | N#CC1CC[C](S)C1 + [H] | 91.5 |
| C-H | N#CC1C[CH]C(S)C1 + [H] | 96.1 |
| C-H | N#CC1[CH]C(S)CC1 + [H] | 97.3 |
| C-H | N#CC1[CH]CC(S)C1 + [H] | 98.3 |
| C-C | [C]#N + SC1C[CH]CC1 | 117.4 |

NCC(N)C(=O)O

| bond | radicals formed | bond dissociation enthalpy (kcal/mol) |
| --- | --- | --- |
| C-C | [CH2]N + N[CH]C(=O)O | 66.1 |
| C-H | NC[C](N)C(=O)O + [H] | 80.2 |
| C-N | NC[CH]C(=O)O + [NH2] | 83.4 |
| C-C | N[CH]CN + O=[C]O | 86.7 |
| C-N | [NH2] + [CH2]C(N)C(=O)O | 89.4 |
| C-H | N[CH]C(N)C(=O)O + [H] | 93.0 |
| N-H | [NH]CC(N)C(=O)O + [H] | 101.6 |
| N-H | [NH]C(CN)C(=O)O + [H] | 102.6 |
| C-O | NCC(N)[C]=O + [OH] | 110.1 |

C#CC=CC(=O)O

| bond | radicals formed | bond dissociation enthalpy (kcal/mol) |
| --- | --- | --- |
| C-H | C#C[C]=CC(=O)O + [H] | 102.7 |
| C-C | [CH]=CC#C + O=[C]O | 106.4 |
| C-O | C#CC=C[C]=O + [OH] | 109.0 |
| O-H | C#CC=CC([O])=O + [H] | 110.4 |
| C-H | C#CC=[C]C(=O)O + [H] | 114.4 |
| C-H | [C]#CC=CC(=O)O + [H] | 133.9 |
| C-C | [C]#C + [CH]=CC(=O)O | 139.0 |

CCC(=O)OO

| bond | radicals formed | bond dissociation enthalpy (kcal/mol) |
| --- | --- | --- |
| O-O | CCC([O])=O + [OH] | 45.9 |
| C-O | CC[C]=O + [O]O | 82.5 |
| C-C | [CH3] + [CH2]C(=O)OO | 86.8 |
| C-H | C[CH]C(=O)OO + [H] | 93.5 |
| O-H | CCC(=O)O[O] + [H] | 96.3 |
| C-H | [CH2]CC(=O)OO + [H] | 102.2 |

CCC(C)CCCN

| bond | radicals formed | bond dissociation enthalpy (kcal/mol) |
| --- | --- | --- |
| C-C | [CH2]CC(C)CC + [CH2]N | 81.5 |
| C-N | [CH2]CCC(C)CC + [NH2] | 85.4 |
| C-C | [CH2]C + C[CH]CCCN | 86.2 |
| C-C | C[CH]CC + [CH2]CCN | 86.5 |
| C-C | CC[CH]CCCN + [CH3] | 87.6 |
| C-C | [CH2]C(C)CC + [CH2]CN | 88.5 |
| C-C | [CH3] + [CH2]C(C)CCCN | 89.0 |
| C-H | CCC(C)CC[CH]N + [H] | 91.9 |
| C-H | CC[C](C)CCCN + [H] | 96.7 |
| C-H | C[CH]C(C)CCCN + [H] | 98.1 |
| C-H | CCC(C)[CH]CCN + [H] | 98.6 |
| C-H | CCC(C)C[CH]CN + [H] | 99.1 |
| N-H | CCC(C)CCC[NH] + [H] | 99.4 |
| C-H | [CH2]CC(C)CCCN + [H] | 100.7 |
| C-H | [CH2]C(CC)CCCN + [H] | 101.4 |

N#CCOC(=O)CC=O

| bond | radicals formed | bond dissociation enthalpy (kcal/mol) |
| --- | --- | --- |
| C-C | [CH2]C(=O)OCC#N + [CH]=O | 77.3 |
| C-O | [CH2]C#N + [O]C(=O)CC=O | 77.7 |
| C-C | N#CCO[C]=O + [CH2]C=O | 86.2 |
| C-H | N#CCOC(=O)C[C]=O + [H] | 90.0 |
| C-H | N#C[CH]OC(=O)CC=O + [H] | 91.4 |
| C-H | N#CCOC(=O)[CH]C=O + [H] | 91.5 |
| C-O | N#CC[O] + O=[C]CC=O | 100.1 |
| C-C | [C]#N + [CH2]OC(=O)CC=O | 114.2 |

C=CC(C=O)C(N)=O

| bond | radicals formed | bond dissociation enthalpy (kcal/mol) |
| --- | --- | --- |
| C-C | C=C[CH]C(N)=O + [CH]=O | 63.8 |
| C-C | C=C[CH]C=O + N[C]=O | 65.7 |
| C-H | C=C[C](C=O)C(N)=O + [H] | 76.1 |
| C-C | [CH]=C + NC(=O)[CH]C=O | 88.3 |
| C-H | C=CC([C]=O)C(N)=O + [H] | 90.3 |
| C-N | C=CC([C]=O)C=O + [NH2] | 100.8 |
| C-H | C=[C]C(C=O)C(N)=O + [H] | 108.2 |
| C-H | [CH]=CC(C=O)C(N)=O + [H] | 110.4 |
| N-H | C=CC(C=O)C([NH])=O + [H] | 114.4 |

OCC#CCCl

| bond | radicals formed | bond dissociation enthalpy (kcal/mol) |
| --- | --- | --- |
| C-Cl | [CH2]C#CCO + [Cl] | 70.0 |
| C-O | [OH] + [CH2]C#CCCl | 80.5 |
| C-H | O[CH]C#CCCl + [H] | 82.9 |
| C-H | OCC#C[CH]Cl + [H] | 87.0 |
| O-H | [O]CC#CCCl + [H] | 106.4 |
| C-C | [C]#CCO + [CH2]Cl | 120.2 |
| C-C | [CH2]O + [C]#CCCl | 120.3 |